Calculated enthalpies of isomers of C7H14N2O (gas phase, 298.15 K, from a machine-learned potential, ±0.5 kcal/mol)

isomer	relative enthalpy (kcal/mol)
C=CO[C@H](/C=C/CN)CN	37.3
C=C(C)C/C(=N\CN)OC	22.0
NCC/C=C/C(=O)CCN	13.6
CC(=O)N[C@H]1C[N@]1C(C)C	10.4
NCN1CCC(C=O)CC1	8.8
CCNC(=O)[C@H](N)C1CC1	5.2
C[C@H](N)C(=O)NCC1CC1	5.0
CC(C)[C@H]1C(=O)N[C@@H]1CN	0.0